**Bonds broken and formed, calculated (isolated molecules, 298.15 K, bond dissociation enthalpies in kcal/mol, ±0.6 kcal/mol)**

COC(=O)N(Cc1nnns1)C1CCCN1 + N -> CN + O=C(O)N(Cc1nnns1)C1CCCN1
Broken: C-O in COC(=O)N(Cc1nnns1)C1CCCN1 86.7, N-H in N 107.2
Formed: C-N in CN 84.2, O-H in O=C(O)N(Cc1nnns1)C1CCCN1 106.6
ΔH = 193.9 - 190.8 = 3.1 kcal/mol